# Computed vibrations (gas phase, harmonic)

## OCC[C@H]1c2cnncc2NCC[C@@H]1C(F)(F)F, C11H14F3N3O

Vibrational wavenumbers, cm⁻¹: 40, 46, 58, 80, 92, 130, 165, 185, 218, 246, 262, 273, 296, 309, 331, 353, 378, 435, 458, 491, 510, 540, 578, 593, 596, 622, 659, 739, 753, 757, 803, 824, 845, 859, 912, 914, 940, 959, 987, 996, 1030, 1056, 1076, 1084, 1102, 1120, 1153, 1165, 1187, 1196, 1207, 1225, 1249, 1262, 1272, 1299, 1308, 1310, 1334, 1336, 1339, 1356, 1391, 1400, 1407, 1425, 1443, 1458, 1479, 1483, 1492, 1511, 1522, 1530, 1609, 1638, 3017, 3035, 3038, 3046, 3059, 3062, 3082, 3098, 3100, 3108, 3153, 3176, 3560, 3860
Zero-point energy: 6.948 eV
Entropy at 298.15 K (vibrations below 60 cm^-1 counted as 60): 528.5 J/(mol K)
Rotational constants (GHz): 0.522, 0.375, 0.321

## OCC/C=C/[C@]12CCCCC[C@H]1[C@@H](/C=C/c1ccsn1)C2, C18H25NOS

Vibrational wavenumbers, cm⁻¹: 15, 25, 30, 34, 62, 72, 73, 93, 124, 158, 174, 206, 219, 251, 255, 283, 291, 321, 327, 341, 366, 380, 399, 417, 432, 467, 486, 493, 524, 556, 578, 613, 653, 688, 718, 755, 762, 791, 807, 837, 854, 860, 866, 870, 877, 896, 899, 909, 914, 926, 940, 974, 990, 998, 1001, 1007, 1024, 1036, 1052, 1075, 1086, 1093, 1103, 1106, 1118, 1135, 1150, 1166, 1186, 1191, 1212, 1225, 1228, 1238, 1245, 1258, 1273, 1285, 1290, 1307, 1318, 1328, 1331, 1345, 1354, 1362, 1368, 1376, 1379, 1384, 1390, 1394, 1400, 1401, 1431, 1439, 1480, 1487, 1488, 1490, 1496, 1500, 1508, 1521, 1538, 1702, 1710, 3001, 3012, 3014, 3015, 3018, 3026, 3034, 3035, 3054, 3058, 3061, 3065, 3067, 3069, 3073, 3089, 3104, 3113, 3115, 3147, 3152, 3158, 3225, 3252, 3796
Zero-point energy: 10.824 eV
Entropy at 298.15 K (vibrations below 60 cm^-1 counted as 60): 625.5 J/(mol K)
Rotational constants (GHz): 0.453, 0.112, 0.094